**Acidities (computed, isolated molecules, 298.15 K, machine-learned potential, ±2 kJ/mol)**

CN(C)C(C#N)C[N+](=O)[O-]:

ion formed	atom	deprotonation enthalpy (kJ/mol)
CN(C)C(C#N)[CH-][N+](=O)[O-]	C	1427

COC(=O)c1cccc(OC(C)=O)c1OC:

ion formed	atom	deprotonation enthalpy (kJ/mol)
[CH2-]C(=O)Oc1cccc(C(=O)OC)c1OC	C	1497

NCC(=O)OCC(F)(F)F:

ion formed	atom	deprotonation enthalpy (kJ/mol)
N[CH-]C(=O)OCC(F)(F)F	C	1512
[NH-]CC(=O)OCC(F)(F)F	N	1602

O=CC1CCCC(C(=O)O)N1:

ion formed	atom	deprotonation enthalpy (kJ/mol)
O=CC1CCCC(C(=O)[O-])N1	O	1400
O=C[C-]1CCCC(C(=O)O)N1	C	1453
O=CC1CCCC(C(=O)O)[N-]1	N	1481
O=CC1CCC[C-](C(=O)O)N1	C	1512

CCOC(=O)NCC#N:

ion formed	atom	deprotonation enthalpy (kJ/mol)
CCOC(=O)[N-]CC#N	N	1446
CCOC(=O)N[CH-]C#N	C	1522

Sc1nc(Br)cc(-c2ccccc2)n1:

ion formed	atom	deprotonation enthalpy (kJ/mol)
[S-]c1nc(Br)cc(-c2ccccc2)n1	S	1383